**Interaction energies of Brc1cnco1 and chloromethane (CCl), C···Cl, calculated (isolated molecules, molecules kept rigid in the shapes that they have in contact, zero with the same shapes far apart, ±0.1 kcal/mol)**

distance (Å): energy (kcal/mol)
3.22: -1.6
3.42: -3.5
3.62: -3.9
3.82: -3.6
4.02: -3.2
4.32: -2.5
4.62: -1.8
5.12: -1.1
5.62: -0.7
6.62: -0.3
7.62: -0.2
9.62: -0.1